# Conformers of CC(C)(C)N1C[C@H](CNc2cc(Cl)c(O)cn2)C[C@H]2NCC[C@@H]21, computed (gas phase, atoms numbered as in the SMILES, hydrogens last, from a machine-learned potential, ±0.4 kJ/mol)

conformer: shape | relative energy (kJ/mol)
- 1: C1-C2-N5-C6 -76°; C6-C7-C8-N9 -57°; C7-C8-N9-C10 -111°; C8-N9-C10-C11 161°; C12-C14-O15-H40 0°; C2 on N5 equatorial; C8 on C7 axial; N20 on C19 equatorial; C22 on C23 equatorial; hydrogen bond N9-H···N5 2.09 Å | 0.00
- 2: C1-C2-N5-C6 161°; C6-C7-C8-N9 71°; C7-C8-N9-C10 -161°; C8-N9-C10-C11 -20°; C12-C14-O15-H40 -1°; C2 on N5 equatorial; C8 on C7 axial; N20 on C19 equatorial; C22 on C23 equatorial | 6.11
- 3: C1-C2-N5-C6 161°; C6-C7-C8-N9 -55°; C7-C8-N9-C10 168°; C8-N9-C10-C11 19°; C12-C14-O15-H40 179°; C2 on N5 equatorial; C8 on C7 axial; N20 on C19 equatorial; C22 on C23 equatorial; hydrogen bond N9-H···N5 2.05 Å | 9.35
- 4: C1-C2-N5-C6 161°; C6-C7-C8-N9 179°; C7-C8-N9-C10 -68°; C8-N9-C10-C11 165°; C12-C14-O15-H40 180°; C2 on N5 equatorial; C8 on C7 axial; N20 on C19 equatorial; C22 on C23 equatorial | 16.40
- 5: C1-C2-N5-C6 -174°; C6-C7-C8-N9 178°; C7-C8-N9-C10 -83°; C8-N9-C10-C11 -169°; C12-C14-O15-H40 0° | 16.95